Bond lengths and angles (computed, isolated molecules, atoms numbered as in the SMILES, hydrogens last):

**NC[C@H]1[C@H](CB(O)O)CC[C@H]1S(=O)(=O)CC(N)=O**

bond: length (Å)
N1-C2: 1.462
C2-C3: 1.521
C3-C4: 1.541
C4-C5: 1.530
C5-B6: 1.578
B6-O7: 1.370
B6-O8: 1.364
C4-C9: 1.547
C9-C10: 1.534
C10-C11: 1.532
C11-S12: 1.784
S12=O13: 1.434
S12=O14: 1.447
S12-C15: 1.785
C15-C16: 1.522
C16-N17: 1.354
C16=O18: 1.215
C11-C3: 1.543
N1-H19: 1.011
N1-H20: 1.012
C2-H21: 1.091
C2-H22: 1.095
C3-H23: 1.093
C4-H24: 1.091
C5-H25: 1.097
C5-H26: 1.097
O7-H27: 0.957
O8-H28: 0.961
C9-H29: 1.088
C9-H30: 1.089
C10-H31: 1.089
C10-H32: 1.088
C11-H33: 1.091
C15-H34: 1.084
C15-H35: 1.091
N17-H36: 1.007
N17-H37: 1.004

angle: value (degrees)
N1-C2-C3: 111.3
C2-C3-C4: 113.6
C2-C3-C11: 117.9
C4-C3-C11: 105.0
C3-C4-C5: 112.9
C3-C4-C9: 106.0
C5-C4-C9: 114.3
C4-C5-B6: 118.3
C5-B6-O7: 121.9
C5-B6-O8: 121.5
O7-B6-O8: 116.6
C4-C9-C10: 106.1
C9-C10-C11: 105.3
C10-C11-S12: 112.5

**NC[C@H]1[C@H](CB(O)O)CC[C@@H]1S(=O)(=O)CC(N)=O**

bond: length (Å)
N1-C2: 1.465
C2-C3: 1.529
C3-C4: 1.556
C4-C5: 1.542
C5-B6: 1.579
B6-O7: 1.371
B6-O8: 1.359
C4-C9: 1.539
C9-C10: 1.525
C10-C11: 1.533
C11-S12: 1.775
S12=O13: 1.433
S12=O14: 1.443
S12-C15: 1.784
C15-C16: 1.520
C16-N17: 1.349
C16=O18: 1.219
C11-C3: 1.538
N1-H19: 1.012
N1-H20: 1.009
C2-H21: 1.091
C2-H22: 1.092
C3-H23: 1.093
C4-H24: 1.090
C5-H25: 1.094
C5-H26: 1.093
O7-H27: 0.956
O8-H28: 0.960
C9-H29: 1.091
C9-H30: 1.091
C10-H31: 1.092
C10-H32: 1.087
C11-H33: 1.094
C15-H34: 1.085
C15-H35: 1.091
N17-H36: 1.008
N17-H37: 1.004

angle: value (degrees)
N1-C2-C3: 111.7
C2-C3-C4: 111.3
C2-C3-C11: 114.6
C4-C3-C11: 104.6
C3-C4-C5: 112.2
C3-C4-C9: 105.9
C5-C4-C9: 113.8
C4-C5-B6: 114.5
C5-B6-O7: 124.1
C5-B6-O8: 118.4
O7-B6-O8: 117.5
C4-C9-C10: 105.3
C9-C10-C11: 101.4
C10-C11-S12: 108.6